Calculated bond strengths (isolated molecules, 298.15 K)

**CC(=O)CCCCCC(=O)O (±2 kJ/mol)**

bond: radicals formed, bond dissociation enthalpy (kJ/mol)
- C-C: [CH3] + O=[C]CCCCCC(=O)O, 355.8
- C-C: C[C]=O + [CH2]CCCCC(=O)O, 353.2
- C-C: [CH2]C(C)=O + [CH2]CCCC(=O)O, 353.9
- C-C: [CH2]CC(C)=O + [CH2]CCC(=O)O, 376.1
- C-C: [CH2]CCC(C)=O + [CH2]CC(=O)O, 376.7
- C-C: [CH2]CCCC(C)=O + [CH2]C(=O)O, 362.4
- C-C: [CH2]CCCCC(C)=O + O=[C]O, 392.7
- C-O: CC(=O)CCCCC[C]=O + [OH], 461.4
- C-H: [CH2]C(=O)CCCCCC(=O)O + [H], 405.6
- C-H: CC(=O)[CH]CCCCC(=O)O + [H], 385.8
- C-H: CC(=O)C[CH]CCCC(=O)O + [H], 417.9
- C-H: CC(=O)CC[CH]CCC(=O)O + [H], 408.6
- C-H: CC(=O)CCC[CH]CC(=O)O + [H], 411.2
- C-H: CC(=O)CCCC[CH]C(=O)O + [H], 394.6
- O-H: CC(=O)CCCCCC([O])=O + [H], 458.9

**CC(=O)Nc1cnccc1-c1ccccc1 (±3 kJ/mol)**

- C-C: [CH3] + O=[C]Nc1cnccc1-c1ccccc1, 369.8
- C-N: C[C]=O + [NH]c1cnccc1-c1ccccc1, 342.6
- C-N: CC([NH])=O + [c]1cnccc1-c1ccccc1, 452.3
- C-C: CC(=O)Nc1[c]ccnc1 + [c]1ccccc1, 488.7
- C-H: [CH2]C(=O)Nc1cnccc1-c1ccccc1 + [H], 409.8
- N-H: CC(=O)[N]c1cnccc1-c1ccccc1 + [H], 402.4
- C-H: CC(=O)Nc1[c]nccc1-c1ccccc1 + [H], 448.0
- C-H: CC(=O)Nc1cn[c]cc1-c1ccccc1 + [H], 450.5
- C-H: CC(=O)Nc1cnc[c]c1-c1ccccc1 + [H], 473.9
- C-H: CC(=O)Nc1cnccc1-c1[c]cccc1 + [H], 474.7
- C-H: CC(=O)Nc1cnccc1-c1c[c]ccc1 + [H], 472.0
- C-H: CC(=O)Nc1cnccc1-c1cc[c]cc1 + [H], 472.9

**CCc1cc(C)cc(C(=NO)C(Oc2cn[nH]c2)SC)c1NO (±3 kJ/mol)**

- C-C: [CH3] + [CH2]c1cc(C)cc(C(=NO)C(Oc2cn[nH]c2)SC)c1NO, 325.8
- C-C: [CH2]C + CSC(Oc1cn[nH]c1)C(=NO)c1cc(C)c[c]c1NO, 427.8
- C-C: CCc1c[c]cc(C(=NO)C(Oc2cn[nH]c2)SC)c1NO + [CH3], 433.6
- C-C: CCc1cc(C)c[c]c1NO + CSC([C]=NO)Oc1cn[nH]c1, 466.9
- N-O: CCc1cc(C)cc(C(=[N])C(Oc2cn[nH]c2)SC)c1NO + [OH], 253.5
- C-C: CCc1cc(C)cc([C]=NO)c1NO + CS[CH]Oc1cn[nH]c1, 353.9
- C-O: CCc1cc(C)cc(C([CH]SC)=NO)c1NO + [O]c1cn[nH]c1, 183.9
- C-O: CCc1cc(C)cc(C(=NO)C([O])SC)c1NO + [c]1cn[nH]c1, 418.0
- C-S: CCc1cc(C)cc(C([CH]Oc2cn[nH]c2)=NO)c1NO + C[S], 238.4
- C-S: CCc1cc(C)cc(C(=NO)C([S])Oc2cn[nH]c2)c1NO + [CH3], 291.3
- C-N: CCc1[c]c(C(=NO)C(Oc2cn[nH]c2)SC)cc(C)c1 + [NH]O, 349.2
- N-O: CCc1cc(C)cc(C(=NO)C(Oc2cn[nH]c2)SC)c1[NH] + [OH], 199.6
- C-H: [CH2]Cc1cc(C)cc(C(=NO)C(Oc2cn[nH]c2)SC)c1NO + [H], 422.8
- C-H: C[CH]c1cc(C)cc(C(=NO)C(Oc2cn[nH]c2)SC)c1NO + [H], 364.9
- C-H: CCc1[c]c(C)cc(C(=NO)C(Oc2cn[nH]c2)SC)c1NO + [H], 469.3
- C-H: [CH2]c1cc(CC)c(NO)c(C(=NO)C(Oc2cn[nH]c2)SC)c1 + [H], 372.0
- C-H: CCc1cc(C)[c]c(C(=NO)C(Oc2cn[nH]c2)SC)c1NO + [H], 474.6
- O-H: CCc1cc(C)cc(C(=N[O])C(Oc2cn[nH]c2)SC)c1NO + [H], 345.1
- C-H: CCc1cc(C)cc(C(=NO)[C](Oc2cn[nH]c2)SC)c1NO + [H], 345.3
- C-H: CCc1cc(C)cc(C(=NO)C(Oc2[c]n[nH]c2)SC)c1NO + [H], 491.3
- N-H: CCc1cc(C)cc(C(=NO)C(OC2=C[N]N=C2)SC)c1NO + [H], 409.3
- C-H: CCc1cc(C)cc(C(=NO)C(Oc2[c][nH]nc2)SC)c1NO + [H], 504.0
- C-H: [CH2]SC(Oc1cn[nH]c1)C(=NO)c1cc(C)cc(CC)c1NO + [H], 400.6
- N-H: CCc1cc(C)cc(C(=NO)C(Oc2cn[nH]c2)SC)c1[N]O + [H], 321.5
- O-H: CCc1cc(C)cc(C(=NO)C(Oc2cn[nH]c2)SC)c1N[O] + [H], 304.6

**CCBr (±1.5 kJ/mol)**

- C-C: [CH3] + [CH2]Br, 377.6
- C-Br: [CH2]C + [Br], 296.5
- C-H: [CH2]CBr + [H], 416.6
- C-H: C[CH]Br + [H], 412.7